Computed effects of one substituent (isolated molecules, 298.15 K, ±1.9 kJ/mol):

Hydrolysis of the C(=O)-N bond with O:

substituent: molecule, product, reaction enthalpy (kJ/mol)
- methyl: CCC(=O)N(C)CN, CCC(=O)O + CNCN, 23.3
- cyclopropyl: CN(CN)C(=O)CC1CC1, CNCN + O=C(O)CC1CC1, 24.1
- isopropyl: CC(C)CC(=O)N(C)CN, CC(C)CC(=O)O + CNCN, 24.4
- H: CC(=O)N(C)CN, CC(=O)O + CNCN, 24.9
- hydroxymethyl: CN(CN)C(=O)CCO, CNCN + O=C(O)CCO, 28.4
- difluoromethyl: CN(CN)C(=O)CC(F)F, CNCN + O=C(O)CC(F)F, 30.3
- trifluoromethyl: CN(CN)C(=O)CC(F)(F)F, CNCN + O=C(O)CC(F)(F)F, 31.0
- mercapto: CN(CN)C(=O)CS, CNCN + O=C(O)CS, 31.1
- methoxy: COCC(=O)N(C)CN, CNCN + COCC(=O)O, 31.6
- formyl: CN(CN)C(=O)CC=O, CNCN + O=CCC(=O)O, 32.4
- benzyl: CN(CN)C(=O)CCc1ccccc1, CNCN + O=C(O)CCc1ccccc1, 33.0
- hydroxy: CN(CN)C(=O)CO, CNCN + O=C(O)CO, 33.2
- ethynyl: C#CCC(=O)N(C)CN, C#CCC(=O)O + CNCN, 34.7
- chloro: CN(CN)C(=O)CCl, CNCN + O=C(O)CCl, 35.1
- phenyl: CN(CN)C(=O)Cc1ccccc1, CNCN + O=C(O)Cc1ccccc1, 35.6
- acetyl: CC(=O)CC(=O)N(C)CN, CC(=O)CC(=O)O + CNCN, 36.3
- bromo: CN(CN)C(=O)CBr, CNCN + O=C(O)CBr, 36.5
- nitro: CN(CN)C(=O)C[N+](=O)[O-], CNCN + O=C(O)C[N+](=O)[O-], 38.5
- cyano: CN(CN)C(=O)CC#N, CNCN + N#CCC(=O)O, 38.6
- methylsulfonyl: CN(CN)C(=O)CS(C)(=O)=O, CNCN + CS(=O)(=O)CC(=O)O, 47.5

Proton affinity:

substituent: molecule, product, proton affinity (kJ/mol)
- nitro: C#Cc1c[nH]c([N+](=O)[O-])n1, C#Cc1c[nH]c([N+](=O)[O-])[nH+]1, 869.3
- trifluoromethyl: C#Cc1c[nH]c(C(F)(F)F)n1, C#Cc1c[nH]c(C(F)(F)F)[nH+]1, 892.8
- fluoro: C#Cc1c[nH]c(F)n1, C#Cc1c[nH]c(F)[nH+]1, 897.1
- formyl: C#Cc1c[nH]c(C=O)n1, C#Cc1c[nH]c(C=O)[nH+]1, 897.2
- carbamoyl: C#Cc1c[nH]c(C(N)=O)n1, C#Cc1c[nH]c(C(N)=O)[nH+]1, 899.9
- acetyl: C#Cc1c[nH]c(C(C)=O)n1, C#Cc1c[nH]c(C(C)=O)[nH+]1, 912.2
- chloro: C#Cc1c[nH]c(Cl)n1, C#Cc1c[nH]c(Cl)[nH+]1, 915.7
- hydroxy: C#Cc1c[nH]c(O)n1, C#Cc1c[nH]c(O)[nH+]1, 919.5
- methoxycarbonyl: C#Cc1c[nH]c(C(=O)OC)n1, C#Cc1c[nH]c(C(=O)OC)[nH+]1, 933.7
- H: C#Cc1c[nH]cn1, C#Cc1c[nH]c[nH+]1, 937.4
- acetamido: C#Cc1c[nH]c(NC(C)=O)n1, C#Cc1c[nH]c(NC(C)=O)[nH+]1, 943.6
- acetoxy: C#Cc1c[nH]c(OC(C)=O)n1, C#Cc1c[nH]c(OC(C)=O)[nH+]1, 945.4
- vinyl: C#Cc1c[nH]c(C=C)n1, C#Cc1c[nH]c(C=C)[nH+]1, 952.5
- hydroxymethyl: C#Cc1c[nH]c(CO)n1, C#Cc1c[nH]c(CO)[nH+]1, 955.0
- amino: C#Cc1c[nH]c(N)n1, C#Cc1c[nH]c(N)[nH+]1, 960.0
- ethyl: C#Cc1c[nH]c(CC)n1, C#Cc1c[nH]c(CC)[nH+]1, 963.6
- cyclopropyl: C#Cc1c[nH]c(C2CC2)n1, C#Cc1c[nH]c(C2CC2)[nH+]1, 963.8
- isopropyl: C#Cc1c[nH]c(C(C)C)n1, C#Cc1c[nH]c(C(C)C)[nH+]1, 967.2
- aminomethyl: C#Cc1c[nH]c(CN)n1, C#Cc1c[nH]c(CN)[nH+]1, 968.3
- tert-butyl: C#Cc1c[nH]c(C(C)(C)C)n1, C#Cc1c[nH]c(C(C)(C)C)[nH+]1, 973.3

substituent: molecule, product, proton affinity (kJ/mol)
- bromo: C=CN(C)CBr, C=C[NH+](C)CBr, 863.9
- trifluoromethyl: C=CN(C)CC(F)(F)F, C=C[NH+](C)CC(F)(F)F, 870.5
- mercapto: C=CN(C)CS, C=C[NH+](C)CS, 899.0
- hydroxy: C=CN(C)CO, C=C[NH+](C)CO, 904.2
- 4-pyridyl: C=CN(C)Cc1ccncc1, C=C[NH+](C)Cc1ccncc1, 911.2
- methylsulfinyl: C=CN(C)CS(C)=O, C=C[NH+](C)CS(C)=O, 913.8
- H: C=CN(C)C, C=C[NH+](C)C, 916.0
- chloromethyl: C=CN(C)CCCl, C=C[NH+](C)CCCl, 921.5
- 4-chlorophenyl: C=CN(C)Cc1ccc(Cl)cc1, C=C[NH+](C)Cc1ccc(Cl)cc1, 924.4
- silyl: C=CN(C)C[SiH3], C=C[NH+](C)C[SiH3], 924.8
- methyl: C=CN(C)CC, C=C[NH+](C)CC, 927.2
- methoxycarbonyl: C=CN(C)CC(=O)OC, C=C[NH+](C)CC(=O)OC, 927.5
- oxiranyl: C=CN(C)CC1CO1, C=C[NH+](C)CC1CO1, 929.0
- carbamoyl: C=CN(C)CC(N)=O, C=C[NH+](C)CC(N)=O, 929.4
- dihydroxyboryl: C=CN(C)CB(O)O, C=C[NH+](C)CB(O)O, 933.7
- dimethylphosphino: C=CN(C)CP(C)C, C=C[NH+](C)CP(C)C, 934.9
- cyclobutyl: C=CN(C)CC1CCC1, C=C[NH+](C)CC1CCC1, 937.8
- hydroxymethyl: C=CN(C)CCO, C=C[NH+](C)CCO, 940.0
- acetamido: C=CN(C)CNC(C)=O, C=C[NH+](C)CNC(C)=O, 940.8
- 4-methylphenyl: C=CN(C)Cc1ccc(C)cc1, C=C[NH+](C)Cc1ccc(C)cc1, 941.4